Molecules relaxed and distorted: computed positions (Å); atoms in the order of the SMILES, hydrogens last

C=C(C)/C=C/C=C/C=C/CO

Relaxed:
atom  x (Å)  y (Å)  z (Å)
C1    -1.40  4.64   -0.44
C2    -1.15  3.53   0.27
C3    -1.30  3.50   1.77
C4    -0.73  2.31   -0.41
C5    -0.46  1.14   0.20
C6    -0.04  -0.05  -0.51
C7    0.24   -1.22  0.09
C8    0.68   -2.40  -0.62
C9    0.95   -3.58  -0.03
C10   1.41   -4.78  -0.78
O11   2.69   -5.23  -0.34
H12   -1.28  4.65   -1.51
H13   -1.71  5.55   0.04
H14   -0.36  3.24   2.25
H15   -1.62  4.47   2.14
H16   -2.04  2.76   2.07
H17   -0.63  2.37   -1.49
H18   -0.55  1.05   1.27
H19   0.06   0.03   -1.59
H20   0.15   -1.30  1.17
H21   0.77   -2.32  -1.70
H22   0.87   -3.67  1.04
H23   0.74   -5.63  -0.60
H24   1.42   -4.58  -1.85
H25   3.29   -4.49  -0.41

5.55 eV higher:
atom  x (Å)  y (Å)  z (Å)
C1    -1.46  4.70   -0.44
C2    -1.07  3.58   0.14
C3    -1.29  3.51   1.68
C4    -0.70  2.25   -0.36
C5    -0.46  1.17   0.24
C6    -0.13  0.05   -0.40
C7    0.39   -1.22  -0.01
C8    0.66   -2.36  -0.54
C9    0.87   -3.50  0.08
C10   1.53   -4.80  -0.84
O11   2.80   -5.30  -0.38
H12   -1.29  4.60   -1.41
H13   -1.72  5.60   0.00
H14   -0.30  3.23   2.18
H15   -1.60  4.47   2.05
H16   -2.04  2.83   1.96
H17   -0.63  2.46   -1.54
H18   -0.53  1.11   1.30
H19   -0.01  0.14   -1.55
H20   0.28   -1.17  1.15
H21   0.78   -2.33  -1.58
H22   0.86   -3.63  1.00
H23   0.75   -5.60  -0.78
H24   1.46   -4.59  -1.72
H25   3.29   -4.43  -0.44

Fc1ccc(/C=C(\c2ccncc2)C2CC2)cc1

Relaxed:
atom  x (Å)  y (Å)  z (Å)
F1    0.87   -1.37  5.20
C2    0.92   -0.87  3.96
C3    0.47   -1.64  2.90
C4    0.52   -1.11  1.62
C5    1.00   0.18   1.39
C6    1.08   0.77   0.05
C7    0.20   0.64   -0.96
C8    -1.11  -0.04  -0.82
C9    -1.54  -0.99  -1.75
C10   -2.79  -1.58  -1.59
N11   -3.63  -1.28  -0.59
C12   -3.22  -0.36  0.28
C13   -1.99  0.28   0.21
C14   0.46   1.21   -2.31
C15   1.20   0.38   -3.34
C16   1.83   1.62   -2.77
C17   1.47   0.91   2.48
C18   1.43   0.40   3.77
H19   0.10   -2.64  3.09
H20   0.18   -1.71  0.79
H21   1.95   1.40   -0.13
H22   -0.92  -1.26  -2.59
H23   -3.13  -2.32  -2.29
H24   -3.91  -0.12  1.08
H25   -1.72  1.02   0.95
H26   -0.37  1.78   -2.72
H27   1.60   -0.56  -3.01
H28   0.85   0.40   -4.36
H29   2.66   1.48   -2.10
H30   1.89   2.49   -3.40
H31   1.87   1.91   2.32
H32   1.78   0.97   4.62

0.52 eV higher:
atom  x (Å)  y (Å)  z (Å)
F1    0.87   -1.37  5.20
C2    0.92   -0.87  3.96
C3    0.47   -1.64  2.90
C4    0.52   -1.11  1.62
C5    0.96   0.11   1.28
C6    1.08   0.77   0.05
C7    0.20   0.64   -0.96
C8    -1.11  -0.04  -0.82
C9    -1.54  -0.99  -1.75
C10   -2.79  -1.58  -1.59
N11   -3.63  -1.28  -0.59
C12   -3.22  -0.36  0.28
C13   -1.99  0.28   0.21
C14   0.46   1.21   -2.31
C15   1.20   0.38   -3.34
C16   1.83   1.62   -2.77
C17   1.47   0.91   2.48
C18   1.43   0.40   3.77
H19   0.10   -2.64  3.09
H20   0.18   -1.71  0.79
H21   1.95   1.40   -0.13
H22   -0.92  -1.26  -2.59
H23   -3.13  -2.32  -2.29
H24   -3.91  -0.12  1.08
H25   -1.72  1.02   0.95
H26   -0.37  1.78   -2.72
H27   1.60   -0.56  -3.01
H28   0.85   0.40   -4.36
H29   2.66   1.48   -2.10
H30   1.89   2.49   -3.40
H31   1.87   1.91   2.32
H32   1.78   0.97   4.62

COc1ccc(CC(=O)O/N=C\N)cc1

1.81 eV higher:
atom  x (Å)  y (Å)  z (Å)
C1    0.60   -4.10  1.92
O2    0.12   -3.59  0.70
C3    0.46   -2.39  0.31
C4    0.09   -1.86  -0.90
C5    0.42   -0.61  -1.27
C6    1.09   0.24   -0.55
C7    1.38   1.69   -0.99
C8    0.62   2.66   -0.05
O9    1.19   3.29   0.78
O10   -0.65  2.93   -0.27
N11   -1.21  2.22   -1.41
C12   -2.48  2.45   -1.41
N13   -3.20  3.12   -0.58
C14   1.43   -0.22  0.78
C15   1.20   -1.47  1.20
H16   0.10   -3.46  2.78
H17   0.23   -5.07  2.04
H18   1.73   -4.01  2.11
H19   -0.34  -2.59  -1.58
H20   0.12   -0.30  -2.36
H21   1.09   1.82   -2.01
H22   2.49   1.86   -0.75
H23   -3.00  1.94   -2.24
H24   -2.76  3.50   0.32
H25   -4.10  2.98   -0.52
H26   1.95   0.49   1.50
H27   1.51   -1.69  2.20

Relaxed:
atom  x (Å)  y (Å)  z (Å)
C1    0.60   -4.06  1.97
O2    0.20   -3.61  0.69
C3    0.51   -2.32  0.37
C4    0.13   -1.90  -0.90
C5    0.40   -0.61  -1.32
C6    1.06   0.29   -0.49
C7    1.37   1.69   -0.94
C8    0.66   2.69   -0.07
O9    1.16   3.27   0.85
O10   -0.67  2.93   -0.30
N11   -1.20  2.24   -1.43
C12   -2.47  2.40   -1.41
N13   -3.19  3.14   -0.52
C14   1.45   -0.14  0.78
C15   1.18   -1.44  1.22
H16   0.13   -3.47  2.76
H17   0.26   -5.09  2.05
H18   1.68   -4.02  2.09
H19   -0.39  -2.61  -1.55
H20   0.08   -0.29  -2.30
H21   1.09   1.82   -1.98
H22   2.43   1.91   -0.82
H23   -3.01  1.94   -2.22
H24   -2.72  3.44   0.31
H25   -4.18  2.99   -0.47
H26   1.96   0.54   1.44
H27   1.49   -1.74  2.21